## Isomers (computed, gas phase, 298.15 K)

### C2H4N2O3 (±0.17 kcal/mol)

| isomer | enthalpy above the lowest of these (kcal/mol) |
| --- | --- |
| O=[N+]([O-])C/C=N\O | 0.0 |
| O=[N+]([O-])C/C=N/O | 0.0 |

### C4H5BN4O3 (±0.2 kcal/mol)

| isomer | enthalpy above the lowest of these (kcal/mol) |
| --- | --- |
| O/N=C/c1ncnnc1B(O)O | 0.0 |
| O/N=C\c1ncnnc1B(O)O | 2.2 |

### C10H19OPS2 (±0.2 kcal/mol)

| isomer | enthalpy above the lowest of these (kcal/mol) |
| --- | --- |
| CS[C@H]1C[C@@](SC)(P(C)C)[C@H]2CO[C@H]21 | 0.0 |
| CS[C@H]1C[C@](SC)(P(C)C)[C@H]2CO[C@H]21 | 1.2 |
| CS[C@H]1C[C@](SC)(P(C)C)[C@@H]2CO[C@H]12 | 1.4 |
| CS[C@H]1C[C@](SC)(P(C)C)[C@H]2CO[C@@H]21 | 27.9 |

### C5H11NO4 (±0.5 kcal/mol)

| isomer | enthalpy above the lowest of these (kcal/mol) |
| --- | --- |
| COCN(CCO)C(=O)O | 0.0 |
| O=C(O)[C@H](CCO)NCO | 0.6 |
| NCCOC(=O)[C@H](O)CO | 4.8 |
| N[C@H](CO)C(=O)OCCO | 5.8 |
| CN(C)[C@H](O)C(=O)OCO | 9.1 |
| CN(C)COC(=O)C(O)O | 9.3 |
| COCN(COC)C(=O)O | 10.1 |
| COCOC(=O)[C@H](O)CN | 12.0 |
| CO[C@H](O)C(=O)OCCN | 12.6 |
| COCOC(=O)[C@H](N)CO | 12.7 |
| CO[C@H](N)C(=O)OCCO | 14.4 |
| COCOC(=O)[C@H](N)OC | 22.4 |

### C4H4F3NO (±0.4 kcal/mol)

| isomer | enthalpy above the lowest of these (kcal/mol) |
| --- | --- |
| C[C@](O)(C#N)C(F)(F)F | 0.0 |
| O/C=C\C=N\C(F)(F)F | 3.6 |

### C13H19F4NO2S (±0.3 kcal/mol)

| isomer | enthalpy above the lowest of these (kcal/mol) |
| --- | --- |
| O=C(N[C@]1(F)C[C@H](S)CC[C@@H]1C(F)(F)F)[C@H]1CCCOC1 | 0.0 |
| O=C(N[C@]1(F)C[C@H](S)CC[C@H]1C(F)(F)F)[C@H]1CCCOC1 | 0.6 |
| O=C(N[C@]1(F)C[C@H](S)CC[C@H]1C(F)(F)F)[C@@H]1CCCOC1 | 1.1 |
| O=C(N[C@]1(F)C[C@H](S)CC[C@@H]1C(F)(F)F)[C@@H]1CCCOC1 | 2.3 |

### C9H18N2S (±0.5 kcal/mol)

| isomer | enthalpy above the lowest of these (kcal/mol) |
| --- | --- |
| S[C@]12CCCCC[C@@H]1CNCN2 | 0.0 |
| CS[C@]12CCNCC[C@H]1NCC2 | 7.0 |
| C[C@H](N)C[C@@]12C[C@]1(CN)CCS2 | 8.0 |

### C11H14NO2P (±0.7 kcal/mol)

| isomer | enthalpy above the lowest of these (kcal/mol) |
| --- | --- |
| CP(C)[C@H]1COC(=O)[C@@H]1c1ccncc1 | 0.0 |
| CP(C)/C=C/C(=O)OCc1ccncc1 | 14.2 |
| CP(C)CC(=O)O/N=C/c1ccccc1 | 31.1 |
| CP(C)[C@H](O)Cc1ccc2cnoc2c1 | 33.1 |
| CP(C)/C=N\OC(=O)Cc1ccccc1 | 36.2 |
| CP(C)[C@H]1C[C@@H]1c1ccc([N+](=O)[O-])cc1 | 78.0 |